# Isomers (calculated, isolated molecules, 298.15 K, ±0.012 eV)

## C9H13F3N6O2S2

isomer                                                      relative enthalpy (eV)
CN(O)[C@@]1(NO)S[C@@H](Cc2nnsn2)C[C@]2(C(F)(F)F)N[C@H]12    0.000
CN(O)[C@@]1(NO)S[C@@H](Cc2nnsn2)C[C@@]2(C(F)(F)F)N[C@@H]12  0.041
CN(O)[C@@]1(NO)S[C@@H](Cc2nnsn2)C[C@]2(C(F)(F)F)N[C@@H]12   1.547
CN(O)[C@@]1(NO)S[C@@H](Cc2nnsn2)C[C@@]2(C(F)(F)F)N[C@H]12   1.561

## C9H15NO3

isomer                           relative enthalpy (eV)
CC(=O)[C@@]12CCO[C@@H]1N(CO)CC2  0.000
CC(=O)[C@@]12CCO[C@H]1N(CO)CC2   0.935

## C14H24ClNO

isomer                                                  relative enthalpy (eV)
C[C@@]12NCCC[C@@H]1C[C@@H]1CCC[C@@H]1[C@@H]2[C@H](O)Cl  0.000
C[C@@]12NCCC[C@@H]1C[C@H]1CCC[C@@H]1[C@H]2[C@H](O)Cl    0.042
C[C@@]12NCCC[C@@H]1C[C@@H]1CCC[C@@H]1[C@H]2[C@@H](O)Cl  0.070
C[C@@]12NCCC[C@@H]1C[C@H]1CCC[C@@H]1[C@@H]2[C@H](O)Cl   0.224

## C14H14N2O2

isomer                                 relative enthalpy (eV)
C=C[C@@H](N/C=C/c1ccc(C#N)cc1)C(=O)OC  0.000
C=C[C@@H](N/C=C\c1ccc(C#N)cc1)C(=O)OC  0.090

## C10H18N2O5S

isomer                                           relative enthalpy (eV)
CC(=O)N[C@@H]1OCC[C@]2(S(C)(=O)=O)CNCO[C@H]12    0.000
CC(=O)N[C@@H]1OCC[C@@]2(S(C)(=O)=O)CNCO[C@H]12   0.036
CC(=O)N[C@@H]1OCC[C@@]2(S(C)(=O)=O)CNCO[C@@H]12  0.041
CC(=O)N[C@@H]1OCC[C@]2(S(C)(=O)=O)CNCO[C@@H]12   0.101

## C7H13NO6S3

isomer                                               relative enthalpy (eV)
CC(=O)[C@@H]1S[C@@H](S(C)(=O)=O)OC[C@H]1S(N)(=O)=O   0.000
CC(=O)[C@@H]1S[C@@H](S(C)(=O)=O)OC[C@@H]1S(N)(=O)=O  0.019
CC(=O)[C@@H]1S[C@H](S(C)(=O)=O)OC[C@H]1S(N)(=O)=O    0.110
CC(=O)[C@@H]1S[C@H](S(C)(=O)=O)OC[C@@H]1S(N)(=O)=O   0.133

## C10H14N4O4S2

isomer                                                      relative enthalpy (eV)
C[C@@]12SCC[C@@H]1[C@H]1NCO[C@H]1[C@@H]2S(=O)(=O)c1nnon1    0.000
C[C@@]12SCC[C@@H]1[C@@H]1NCO[C@@H]1[C@@H]2S(=O)(=O)c1nnon1  0.208
C[C@@]12SCC[C@@H]1[C@H]1NCO[C@@H]1[C@H]2S(=O)(=O)c1nnon1    0.642
C[C@@]12SCC[C@@H]1[C@@H]1NCO[C@H]1[C@@H]2S(=O)(=O)c1nnon1   0.744

## C7H14O3

isomer                       relative enthalpy (eV)
CC(=O)CC[C@@H](O)[C@@H](C)O  0.000
CC(=O)CC[C@@H](O)[C@H](C)O   0.034